## Bond lengths and angles (computed, gas phase, atoms numbered as in the SMILES, hydrogens last)

### C#CBCc1ccc(F)cc1

bond: length (Å)
C1#C2: 1.214
C2-B3: 1.519
B3-C4: 1.565
C4-C5: 1.517
C5:C6: 1.397
C6:C7: 1.389
C7:C8: 1.382
C8-F9: 1.343
C8:C10: 1.383
C10:C11: 1.389
C11:C5: 1.397

angle: value (degrees)
C1-C2-B3: 178.7
C2-B3-C4: 120.9
B3-C4-C5: 98.9
C4-C5-C6: 120.7
C4-C5-C11: 120.6
C6-C5-C11: 118.5
C5-C6-C7: 121.2
C6-C7-C8: 118.4
C7-C8-F9: 118.9
C7-C8-C10: 122.2
F9-C8-C10: 118.9
C8-C10-C11: 118.5
C10-C11-C5: 121.1

### C=CO[C@H](/C=C/Oc1ccccc1)N(C)C

bond: length (Å)
C1=C2: 1.335
C2-O3: 1.353
O3-C4: 1.446
C4-C5: 1.498
C5=C6: 1.328
C6-O7: 1.367
O7-C8: 1.373
C8:C9: 1.390
C9:C10: 1.393
C10:C11: 1.388
C11:C12: 1.393
C12:C13: 1.387
C4-N14: 1.428
N14-C15: 1.454
N14-C16: 1.456
C13:C8: 1.391

angle: value (degrees)
C1-C2-O3: 128.3
C2-O3-C4: 117.9
O3-C4-C5: 111.5
O3-C4-N14: 109.7
C5-C4-N14: 111.9
C4-C5-C6: 123.2
C5-C6-O7: 121.0
C6-O7-C8: 116.7
O7-C8-C9: 122.9
O7-C8-C13: 116.2
C9-C8-C13: 120.9
C8-C9-C10: 119.0
C9-C10-C11: 120.8
C10-C11-C12: 119.5

### C=CO[C@H](/C=C\Oc1ccccc1)N(C)C

bond: length (Å)
C1=C2: 1.329
C2-O3: 1.363
O3-C4: 1.418
C4-C5: 1.501
C5=C6: 1.330
C6-O7: 1.370
O7-C8: 1.372
C8:C9: 1.392
C9:C10: 1.387
C10:C11: 1.393
C11:C12: 1.388
C12:C13: 1.393
C4-N14: 1.452
N14-C15: 1.454
N14-C16: 1.451
C13:C8: 1.390

angle: value (degrees)
C1-C2-O3: 121.5
C2-O3-C4: 114.4
O3-C4-C5: 105.5
O3-C4-N14: 109.6
C5-C4-N14: 115.4
C4-C5-C6: 123.8
C5-C6-O7: 121.2
C6-O7-C8: 117.4
O7-C8-C9: 116.2
O7-C8-C13: 123.0
C9-C8-C13: 120.8
C8-C9-C10: 119.5
C9-C10-C11: 120.5
C10-C11-C12: 119.5

### CC(=O)OCC[C@H](CN)CC(C)C

bond: length (Å)
C1-C2: 1.499
C2=O3: 1.207
C2-O4: 1.342
O4-C5: 1.441
C5-C6: 1.516
C6-C7: 1.529
C7-C8: 1.534
C8-N9: 1.461
C7-C10: 1.530
C10-C11: 1.528
C11-C12: 1.524
C11-C13: 1.524

angle: value (degrees)
C1-C2-O3: 125.0
C1-C2-O4: 111.2
O3-C2-O4: 123.8
C2-O4-C5: 115.0
O4-C5-C6: 110.9
C5-C6-C7: 113.2
C6-C7-C8: 111.4
C6-C7-C10: 111.3
C8-C7-C10: 109.7
C7-C8-N9: 111.4
C7-C10-C11: 116.7
C10-C11-C12: 109.5
C10-C11-C13: 112.1
C12-C11-C13: 110.3

### O=C(O)C/N=C/C=C\c1ccccc1

bond: length (Å)
O1=C2: 1.198
C2-O3: 1.338
C2-C4: 1.523
C4-N5: 1.448
N5=C6: 1.277
C6-C7: 1.453
C7=C8: 1.345
C8-C9: 1.470
C9:C10: 1.399
C10:C11: 1.388
C11:C12: 1.392
C12:C13: 1.390
C13:C14: 1.390
C14:C9: 1.398

angle: value (degrees)
O1-C2-O3: 122.7
O1-C2-C4: 122.7
O3-C2-C4: 114.6
C2-C4-N5: 110.7
C4-N5-C6: 117.7
N5-C6-C7: 120.6
C6-C7-C8: 125.1
C7-C8-C9: 127.2
C8-C9-C10: 119.1
C8-C9-C14: 122.2
C10-C9-C14: 118.6
C9-C10-C11: 120.7
C10-C11-C12: 120.1
C11-C12-C13: 119.7

### Cc1ccc2nc(Br)[nH]c2c1

bond: length (Å)
C1-C2: 1.504
C2:C3: 1.409
C3:C4: 1.385
C4:C5: 1.394
C5:N6: 1.393
N6:C7: 1.295
C7-Br8: 1.861
C7:N9: 1.367
N9:C10: 1.382
C10:C11: 1.391
C11:C2: 1.389
C10:C5: 1.402

angle: value (degrees)
C1-C2-C3: 119.8
C1-C2-C11: 120.2
C3-C2-C11: 120.0
C2-C3-C4: 122.5
C3-C4-C5: 117.7
C4-C5-N6: 129.7
C4-C5-C10: 119.7
N6-C5-C10: 110.7
C5-N6-C7: 103.7
N6-C7-Br8: 125.4
N6-C7-N9: 115.0
Br8-C7-N9: 119.6
C7-N9-C10: 106.0
N9-C10-C11: 132.4